## Enthalpies of isomers, calculated (gas phase, 298.15 K)

### C11H25OPSi (±1 kJ/mol)

isomer	enthalpy above the lowest of these (kJ/mol)
CP(C)[C@H]1C[C@H]([Si](C)(C)C)CCCO1	0
CP(C)[C@H]1C[C@@H]([Si](C)(C)C)CCCO1	0

### C10H16O2Si (±1 kJ/mol)

isomer	enthalpy above the lowest of these (kJ/mol)
C=C/C=C(\C(=O)C(C)=O)[Si](C)(C)C	0
C=C/C=C(/C(=O)C(C)=O)[Si](C)(C)C	1

### C7H9NOS (±1.9 kJ/mol)

isomer	enthalpy above the lowest of these (kJ/mol)
C=CCC(=S)OCCC#N	111
C=CCCOC(=S)CC#N	118
CC#CC[C@H](C#N)[S@@](C)=O	240
CC#C[C@H](C#N)C[S@@](C)=O	249
SCOCc1ccncc1	54
N[C@H](C=O)Cc1cccs1	34
CN(C=O)Cc1cccs1	1
CC(=N)OCc1cccs1	26
C=C(C)COC(=S)CC#N	107
N#CC[C@H]1CC[C@@H](S)C1=O	0
C=CCCC(=S)OCC#N	131
C[S@](=O)Cc1ccncc1	65

### C12H13NO3 (±1.1 kJ/mol)

isomer	enthalpy above the lowest of these (kJ/mol)
C=C[C@H](CC(=O)O)O/C=C/c1ccncc1	5
C=C[C@H](CC(=O)O)O/C=C\c1ccncc1	0

### C7H8O4 (±0.9 kJ/mol)

isomer	enthalpy above the lowest of these (kJ/mol)
CC(=O)/C=C\[C@H](C=O)C(=O)O	0
CC(=O)/C=C/[C@H](C=O)C(=O)O	9

### C13H10N4S (±3 kJ/mol)

isomer	enthalpy above the lowest of these (kJ/mol)
c1ccc(CSc2ncnc3nnccc23)cc1	90
c1cnc2c(SCc3ccnnn3)cccc2c1	154
c1ccc2nc(SCc3cnnnc3)ccc2c1	144
c1cnc2cncc(CSc3ccncn3)c2c1	0